# Calculated isomers (isolated molecules, 298.15 K)

## C5H7ClO4 (±0.5 kcal/mol)

isomer: relative enthalpy (kcal/mol)
O=C(O)CCC(=O)[C@@H](O)Cl: 0.0
O=C(O)CC(=O)C[C@@H](O)Cl: 1.1
CC(=O)OCC(=O)[C@@H](O)Cl: 12.1

## C14H12N2O (±0.7 kcal/mol)

Oc1ccc2nc(Cc3ccccc3)[nH]c2c1: 0.0
CCOc1cncc2cc3cnccc3cc12: 18.2
c1c[nH]c(COc2ccc3cccnc3c2)c1: 22.1
Cc1ccc(-c2cc(-c3ccco3)[nH]n2)cc1: 30.0
c1cncc(CCc2cccc3cnoc23)c1: 40.8

## C8H6N2O (±0.5 kcal/mol)

C=Cc1cc(C#N)cc(O)n1: 0.0
C#C[C@@H]1Cc2ncncc2O1: 44.3
C#Cc1ncccc1/C=N/O: 67.8

## C14H25F3N2O2 (±0.9 kcal/mol)

CO[C@@]1(N[C@@H]2CCCCCN2)CCCC[C@@H]1OC(F)(F)F: 0.0
CC(C)(C)[C@@H]1CCO[C@@H]2[C@@H](C(F)(F)F)CC[C@@]21[C@@H](N)NO: 33.4

## C7H6F3NO2 (±0.2 kcal/mol)

FC(F)(F)OC/N=C/c1ccco1: 0.0
FC(F)(F)OC/N=C\c1ccco1: 2.8

## C13H17N3O3S (±0.3 kcal/mol)

C=C[C@@H]1CC[C@H](NC(=O)c2cnc(S(C)(=O)=O)nc2)C1: 0.0
C=C[C@@H]1CC[C@@H](NC(=O)c2cnc(S(C)(=O)=O)nc2)C1: 0.0